## Conformers of CCN(CN)c1nocc1S(=O)(=O)N(C)c1cnc(N)o1 (computed, gas phase, atoms numbered as in the SMILES, hydrogens last, ±0.4 kJ/mol)

conformer: shape, ΔE (kJ/mol)
- 1: C1-C2-N3-C4 69°; C2-N3-C4-N5 80°; N3-C4-N5-H29 84°; C2-N3-C6-N7 16°; C9-C10-S11-O12 26°; hydrogen bond N5-H···O13 2.28 Å; hydrogen bond N20-H···N5 2.21 Å, 0.00
- 2: C1-C2-N3-C4 -157°; C2-N3-C4-N5 76°; N3-C4-N5-H29 82°; C2-N3-C6-N7 17°; C9-C10-S11-O12 142°, 11.84
- 3: C1-C2-N3-C4 -82°; C2-N3-C4-N5 164°; N3-C4-N5-H29 -152°; C2-N3-C6-N7 121°; C9-C10-S11-O12 -21°, 15.55
- 4: C1-C2-N3-C4 -80°; C2-N3-C4-N5 -84°; N3-C4-N5-H29 59°; C2-N3-C6-N7 -4°; C9-C10-S11-O12 -101°; hydrogen bond N5-H···O13 2.24 Å, 15.83
- 5: C1-C2-N3-C4 85°; C2-N3-C4-N5 -74°; N3-C4-N5-H29 164°; C2-N3-C6-N7 143°; C9-C10-S11-O12 133°, 15.84